**Bonds broken and formed (computed, gas phase, 298.15 K, bond dissociation enthalpies in kcal/mol, ±0.5 kcal/mol)**

Nc1ncccc1CO + [H][H] (hydrogen) → Nc1ccccn1 (2-aminopyridine) + CO (methanol): ΔH -4.0 kcal/mol
  broken: C-C in Nc1ncccc1CO 100.8, H-H in [H][H] (hydrogen) 104.1
  formed: C-H in Nc1ccccn1 (2-aminopyridine) 112.9, C-H in CO (methanol) 96.0

OCc1cccnc1O + N (ammonia) → NO (hydroxylamine) + Cc1cccnc1O: ΔH 35.0 kcal/mol
  broken: O-C in OCc1cccnc1O 81.1, N-H in N (ammonia) 107.2
  formed: O-N in NO (hydroxylamine) 63.6, C-H in Cc1cccnc1O 89.7